Computed isomers (gas phase, 298.15 K):

**C11H16N4S2 (±0.3 kcal/mol)**

isomer: relative enthalpy (kcal/mol)
c1cnnc(CN[C@@H]2C[C@@H]3CSCN[C@@H]3S2)c1: 0.0
c1cnnc(CN[C@@H]2C[C@H]3CSCN[C@H]3S2)c1: 0.3
c1cnnc(CN[C@@H]2C[C@H]3CSCN[C@@H]3S2)c1: 0.6
c1cnnc(CN[C@@H]2C[C@@H]3CSCN[C@H]3S2)c1: 6.3

**C10H16N2O2S (±0.7 kcal/mol)**

CS(=O)(=O)C[C@@H](CN)c1ccc(N)cc1: 0.0
NCCS(=O)(=O)NCCc1ccccc1: 1.8
CCc1cccc(S(=O)(=O)NCCN)c1: 2.5
O=S(=O)(c1cnc[nH]1)C1CCCCCC1: 6.3
CCN(C)c1cc(S(N)(=O)=O)ccc1C: 6.7
C=C(c1cc(C(C)(C)C)c[nH]1)S(N)(=O)=O: 6.8
CN(C)c1cccc(NCS(C)(=O)=O)c1: 15.4
CN(C)CS(=O)(=O)NCc1ccccc1: 15.5
CN(C)CNc1cccc(S(C)(=O)=O)c1: 16.5
CC(C)(C)c1nc(/C=N\OCCO)cs1: 37.1
CS[C@@H](O)c1ccncc1NOC(C)C: 40.6
C1CS[C@@H]2CC[C@]2(/N=N/[C@H]2CCOO2)C1: 104.9

**C13H13NO2 (±0.7 kcal/mol)**

C/N=C(/Cc1ccco1)Oc1ccccc1: 0.0
CC#C[C@@](O)(C#N)Cc1ccc(OC)cc1: 27.9
O=[N+]([O-])c1ccc(/C=C/C=C/C2CC2)cc1: 66.9

**C9H16OS (±0.2 kcal/mol)**

C1CC[C@@H]2COCC[C@H]2SC1: 0.0
C1CC[C@@H]2COCC[C@@H]2SC1: 2.5

**C12H19FN2OSi (±0.7 kcal/mol)**

C[Si](C)(C)CNC(=O)[C@@H](N)c1ccc(F)cc1: 0.0
CNc1cc(/C=N/O)c(F)cc1C[Si](C)(C)C: 45.2

**C10H16O2 (±0.2 kcal/mol)**

C=CC[C@@H]1CC[C@@H](C(=O)OC)C1: 0.0
C=CC[C@@H]1CC[C@H](C(=O)OC)C1: 0.0

**C11H14ClN3O2S (±0.3 kcal/mol)**

O=C(Nc1nc(Cl)cs1)[C@@H]1CCN[C@H]2OCC[C@H]21: 0.0
O=C(Nc1nc(Cl)cs1)[C@@H]1CCN[C@@H]2OCC[C@@H]21: 1.8
O=C(Nc1nc(Cl)cs1)[C@@H]1CCN[C@@H]2OCC[C@H]21: 5.6
O=C(Nc1nc(Cl)cs1)[C@@H]1CCN[C@H]2OCC[C@@H]21: 7.9

**C6H7FO2 (±0.4 kcal/mol)**

CC(=O)CC(=O)/C=C/F: 0.0
O=CCC(=O)/C=C/CF: 8.4
O=C(O)CC=C=CCF: 10.7
O=C(/C=C/[C@@H]1CO1)CF: 31.2